Proton affinities, calculated (gas phase, 298.15 K, machine-learned potential, ±3 kJ/mol):

**C#Cc1cccc2cc(N)[nH]c12**

ion formed,atom,proton affinity (kJ/mol)
C#Cc1cccc2cc([NH3+])[nH]c12,N,853.1

**C#Cc1cccc2cc(NC(C)=O)[nH]c12**

ion formed,atom,proton affinity (kJ/mol)
C#Cc1cccc2cc(NC(C)=[OH+])[nH]c12,O,875.2

**C#Cc1cccc2cc(OC(C)=O)[nH]c12**

ion formed,atom,proton affinity (kJ/mol)
C#Cc1cccc2cc(OC(C)=[OH+])[nH]c12,O,819.7